Computed bonds broken and formed (gas phase, 298.15 K, bond dissociation enthalpies in kJ/mol, from a machine-learned potential, ±2 kJ/mol):

CC(C)(C)C(O)CCO + C → CC(O)CC(O)C(C)(C)C + [H][H]: ΔH 34.6 kJ/mol
  broken: C-H in CC(C)(C)C(O)CCO 399.7, C-H in C 438.0
  formed: C-C in CC(O)CC(O)C(C)(C)C 367.7, H-H in [H][H] 435.4